A relaxed molecule: computed positions (Å); atoms in the order of the SMILES, hydrogens last

## O=C(O)C[C@@H](B(O)O)C(=O)O

Angles: O1–C2–O3 122°, O1–C2–C4 126°, O3–C2–C4 111°, C2–C4–C5 113°, C4–C5–B6 112°, C4–C5–C9 107°, B6–C5–C9 114°, C5–B6–O7 122°, C5–B6–O8 120°, O7–B6–O8 118°, C5–C9–O10 126°, C5–C9–O11 112°, O10–C9–O11 121°

{"atoms": ["O", "C", "O", "C", "C", "B", "O", "O", "C", "O", "O", "H", "H", "H", "H", "H", "H", "H"],
 "positions": [[-0.945, -0.886, -2.135], [-1.005, -1.408, -1.048], [-1.694, -2.537, -0.83], [-0.327, -0.932, 0.207], [0.503, 0.349, -0.006], [-0.42, 1.654, -0.208], [-0.554, 2.594, 0.753], [-1.112, 1.824, -1.358], [1.452, 0.456, 1.155], [1.29, 1.124, 2.151], [2.538, -0.322, 1.002], [-2.099, -2.785, -1.671], [0.305, -1.757, 0.542], [-1.091, -0.8, 0.974], [1.109, 0.186, -0.9], [-0.023, 2.37, 1.527], [-1.003, 1.078, -1.957], [3.073, -0.21, 1.799]]}